**Reaction energies, calculated (isolated molecules, 298.15 K, from a machine-learned potential, ±0.03 eV)**

{"reaction": "CCc1nc(F)nn1C + C ⇌ CC + Cc1nc(F)nn1C", "type": "exchange of groups with methane", "delta_h_ev": 0.103}
{"reaction": "CCc1nc(F)nn1C + ClCl ⇌ CCc1nc(F)nn1CCl + Cl", "type": "chlorination of a saturated carbon", "delta_h_ev": -1.165}